**Enthalpies of homolysis (computed, gas phase, 298.15 K, some bonds left out, ±0.5 kcal/mol)**

Cc1ccc(N(C)CCCC2CCCC3CCC3O2)[nH]1:

| bond | radicals formed | enthalpy of homolysis (kcal/mol) |
| --- | --- | --- |
| C-H | Cc1c[c]c(N(C)CCCC2CCCC3CCC3O2)[nH]1 + hydrogen atom, [H] | 118.9 |
| C-H | Cc1[c]cc(N(C)CCCC2CCCC3CCC3O2)[nH]1 + hydrogen atom, [H] | 118.6 |
| C-C | methyl radical, [CH3] + CN(CCCC1CCCC2CCC2O1)c1cc[c][nH]1 | 109.3 |
| C-N | Cc1cc[c][nH]1 + C[N]CCCC1CCCC2CCC2O1 | 101.6 |
| C-H | Cc1ccc(N(C)CCCC2CCCC3C[CH]C3O2)[nH]1 + hydrogen atom, [H] | 101.3 |
| C-H | Cc1ccc(N(C)CCCC2CCCC3[CH]CC3O2)[nH]1 + hydrogen atom, [H] | 101.0 |
| C-H | Cc1ccc(N(C)CC[CH]C2CCCC3CCC3O2)[nH]1 + hydrogen atom, [H] | 99.6 |
| C-H | Cc1ccc(N(C)C[CH]CC2CCCC3CCC3O2)[nH]1 + hydrogen atom, [H] | 98.4 |
| C-H | Cc1ccc(N(C)CCCC2[CH]CCC3CCC3O2)[nH]1 + hydrogen atom, [H] | 97.7 |
| C-H | Cc1ccc(N(C)CCCC2C[CH]CC3CCC3O2)[nH]1 + hydrogen atom, [H] | 97.7 |
| C-H | Cc1ccc(N(C)CCCC2CC[CH]C3CCC3O2)[nH]1 + hydrogen atom, [H] | 96.8 |
| C-H | Cc1ccc(N(C)CCCC2CCC[C]3CCC3O2)[nH]1 + hydrogen atom, [H] | 96.6 |
| C-H | Cc1ccc(N(C)CCCC2CCCC3CC[C]3O2)[nH]1 + hydrogen atom, [H] | 93.6 |
| C-H | Cc1ccc(N(C)CCC[C]2CCCC3CCC3O2)[nH]1 + hydrogen atom, [H] | 92.7 |
| C-H | [CH2]N(CCCC1CCCC2CCC2O1)c1ccc(C)[nH]1 + hydrogen atom, [H] | 92.0 |
| C-C | [CH2]CN(C)c1ccc(C)[nH]1 + [CH2]C1CCCC2CCC2O1 | 91.6 |
| C-H | Cc1ccc(N(C)[CH]CCC2CCCC3CCC3O2)[nH]1 + hydrogen atom, [H] | 91.5 |
| C-C | [CH2]CCN(C)c1ccc(C)[nH]1 + [CH]1CCCC2CCC2O1 | 89.7 |
| C-H | [CH2]c1ccc(N(C)CCCC2CCCC3CCC3O2)[nH]1 + hydrogen atom, [H] | 84.4 |
| C-C | [CH2]N(C)c1ccc(C)[nH]1 + [CH2]CC1CCCC2CCC2O1 | 81.0 |
| N-H | CC1=CC=C(N(C)CCCC2CCCC3CCC3O2)[N]1 + hydrogen atom, [H] | 73.0 |
| C-N | C[N]c1ccc(C)[nH]1 + [CH2]CCC1CCCC2CCC2O1 | 60.4 |
| C-N | Cc1ccc([N]CCCC2CCCC3CCC3O2)[nH]1 + methyl radical, [CH3] | 59.3 |

OCc1cnno1:

| bond | radicals formed | enthalpy of homolysis (kcal/mol) |
| --- | --- | --- |
| C-H | OCc1[c]nno1 + hydrogen atom, [H] | 122.5 |
| O-H | [O]Cc1cnno1 + hydrogen atom, [H] | 105.9 |
| C-H | O[CH]c1cnno1 + hydrogen atom, [H] | 81.3 |
| C-O | hydroxyl radical, [OH] + [CH2]c1cnno1 | 80.2 |

ON1CCC(F)C1:

| bond | radicals formed | enthalpy of homolysis (kcal/mol) |
| --- | --- | --- |
| C-F | ON1C[CH]CC1 + fluorine atom, [F] | 112.9 |
| C-H | ON1CC[C](F)C1 + hydrogen atom, [H] | 99.6 |
| C-H | ON1C[CH]C(F)C1 + hydrogen atom, [H] | 99.6 |
| C-H | ON1[CH]CC(F)C1 + hydrogen atom, [H] | 94.2 |
| C-H | ON1[CH]C(F)CC1 + hydrogen atom, [H] | 92.2 |
| O-H | [O]N1CCC(F)C1 + hydrogen atom, [H] | 73.5 |
| N-O | hydroxyl radical, [OH] + FC1CC[N]C1 | 59.5 |

COCNc1cccc(Cl)c1:

| bond | radicals formed | enthalpy of homolysis (kcal/mol) |
| --- | --- | --- |
| C-H | COCNc1cc[c]c(Cl)c1 + hydrogen atom, [H] | 115.4 |
| C-H | COCNc1[c]c(Cl)ccc1 + hydrogen atom, [H] | 114.8 |
| C-H | COCNc1[c]ccc(Cl)c1 + hydrogen atom, [H] | 113.7 |
| C-H | COCNc1c[c]cc(Cl)c1 + hydrogen atom, [H] | 112.6 |
| C-N | COC[NH] + Clc1c[c]ccc1 | 102.1 |
| C-Cl | COCNc1c[c]ccc1 + chlorine atom, [Cl] | 97.0 |
| C-H | [CH2]OCNc1cccc(Cl)c1 + hydrogen atom, [H] | 96.8 |
| C-H | CO[CH]Nc1cccc(Cl)c1 + hydrogen atom, [H] | 93.5 |
| N-H | COC[N]c1cccc(Cl)c1 + hydrogen atom, [H] | 91.0 |
| C-O | methyl radical, [CH3] + [O]CNc1cccc(Cl)c1 | 84.8 |
| C-O | methoxy radical, C[O] + [CH2]Nc1cccc(Cl)c1 | 81.0 |
| C-N | [CH2]OC + [NH]c1cccc(Cl)c1 | 75.0 |

C[Si](C)(C)C(C=O)C=Cc1ccc([N+](=O)[O-])cc1:

| bond | radicals formed | enthalpy of homolysis (kcal/mol) |
| --- | --- | --- |
| C-C | [CH]=CC(C=O)[Si](C)(C)C + O=[N+]([O-])c1cc[c]cc1 | 118.3 |
| C-H | C[Si](C)(C)C(C=O)C=Cc1c[c]c([N+](=O)[O-])cc1 + hydrogen atom, [H] | 115.4 |
| C-H | C[Si](C)(C)C(C=O)C=Cc1[c]cc([N+](=O)[O-])cc1 + hydrogen atom, [H] | 112.5 |
| C-H | C[Si](C)(C)C([C]=Cc1ccc([N+](=O)[O-])cc1)C=O + hydrogen atom, [H] | 109.1 |
| C-H | C[Si](C)(C)C(C=O)C=[C]c1ccc([N+](=O)[O-])cc1 + hydrogen atom, [H] | 103.0 |
| C-H | [CH2][Si](C)(C)C(C=O)C=Cc1ccc([N+](=O)[O-])cc1 + hydrogen atom, [H] | 101.0 |
| C-C | C[Si](C)(C)[CH]C=O + [CH]=Cc1ccc([N+](=O)[O-])cc1 | 94.9 |
| C-Si | methyl radical, [CH3] + C[Si](C)C(C=O)C=Cc1ccc([N+](=O)[O-])cc1 | 92.4 |
| C-H | C[Si](C)(C)C([C]=O)C=Cc1ccc([N+](=O)[O-])cc1 + hydrogen atom, [H] | 89.0 |
| C-H | C[Si](C)(C)[C](C=O)C=Cc1ccc([N+](=O)[O-])cc1 + hydrogen atom, [H] | 79.8 |
| C-Si | C[Si](C)C + O=C[CH]C=Cc1ccc([N+](=O)[O-])cc1 | 70.6 |
| C-C | C[Si](C)(C)[CH]C=Cc1ccc([N+](=O)[O-])cc1 + formyl radical, [CH]=O | 65.8 |

CS(=O)C(CC=O)CC1CO1:

| bond | radicals formed | enthalpy of homolysis (kcal/mol) |
| --- | --- | --- |
| C-H | CS(=O)C(CC=O)CC1[CH]O1 + hydrogen atom, [H] | 104.5 |
| C-H | CS(=O)C(CC=O)C[C]1CO1 + hydrogen atom, [H] | 103.7 |
| C-H | [CH2]S(=O)C(CC=O)CC1CO1 + hydrogen atom, [H] | 101.3 |
| C-H | CS(=O)[C](CC=O)CC1CO1 + hydrogen atom, [H] | 96.3 |
| C-H | CS(=O)C([CH]C1CO1)CC=O + hydrogen atom, [H] | 95.9 |
| C-C | [CH2]C(CC=O)S(C)=O + [CH]1CO1 | 95.2 |
| C-H | CS(=O)C(C[C]=O)CC1CO1 + hydrogen atom, [H] | 90.5 |
| C-H | CS(=O)C([CH]C=O)CC1CO1 + hydrogen atom, [H] | 90.0 |
| C-C | CS(=O)[CH]CC=O + [CH2]C1CO1 | 86.2 |
| C-C | [CH2]C(CC1CO1)S(C)=O + formyl radical, [CH]=O | 82.6 |
| C-C | CS(=O)[CH]CC1CO1 + [CH2]C=O | 81.9 |
| C-S | methyl radical, [CH3] + O=CCC(CC1CO1)[S]=O | 54.8 |
| C-S | C[S]=O + O=CC[CH]CC1CO1 | 53.9 |

O=NC(CF)OC(F)(F)F:

| bond | radicals formed | enthalpy of homolysis (kcal/mol) |
| --- | --- | --- |
| C-F | O=NC(CF)O[C](F)F + fluorine atom, [F] | 127.5 |
| C-H | O=NC([CH]F)OC(F)(F)F + hydrogen atom, [H] | 99.6 |
| C-H | O=N[C](CF)OC(F)(F)F + hydrogen atom, [H] | 73.5 |
| C-O | O=N[CH]CF + [O]C(F)(F)F | 66.3 |
| C-C | O=N[CH]OC(F)(F)F + [CH2]F | 63.0 |
| C-N | [N]=O + FC[CH]OC(F)(F)F | 35.7 |

imidazole, c1c[nH]cn1:

| bond | radicals formed | enthalpy of homolysis (kcal/mol) |
| --- | --- | --- |
| C-H | [c]1cnc[nH]1 + hydrogen atom, [H] | 120.4 |
| C-H | [c]1c[nH]cn1 + hydrogen atom, [H] | 117.5 |
| C-H | [c]1ncc[nH]1 + hydrogen atom, [H] | 116.8 |
| N-H | C1=CN=C[N]1 + hydrogen atom, [H] | 96.2 |